# Electron affinities of radicals, calculated (gas phase, 298.15 K, ±0.5 kcal/mol)

{"radical": "C=C[CH]C(=O)OCS", "anion": "C=C[CH-]C(=O)OCS", "electron_affinity_kcal_per_mol": 46.3}
{"radical": "C=CCC(=O)OC[S]", "anion": "C=CCC(=O)OC[S-]", "electron_affinity_kcal_per_mol": 56.6}
{"radical": "CC(C)C[N]C(=O)OCN", "anion": "CC(C)C[N-]C(=O)OCN", "electron_affinity_kcal_per_mol": 63.7}
{"radical": "C=C(C)COP([O])(=O)OC", "anion": "C=C(C)COP(=O)([O-])OC", "electron_affinity_kcal_per_mol": 99.6}